Computed geometry (isolated molecules, Å, at the energy minimum)

22
C7H11NO2S
H 0.60 -2.48 -3.59
H -0.93 -3.39 -3.46
C 0.28 1.93 0.80
H 0.47 0.84 3.37
H -1.14 0.09 3.61
H 1.80 3.33 0.39
H -0.10 -0.46 2.27
H 0.98 -0.83 -2.12
C 0.94 3.07 1.00
H 1.51 1.16 -0.80
C -0.15 -0.11 -0.54
H 0.46 -3.85 -2.48
N 0.17 -1.00 -1.55
C -0.58 -2.13 -1.79
S -1.16 1.65 1.85
C -0.07 -3.00 -2.91
C 0.60 0.96 -0.24
H -1.07 -0.36 -0.04
O -1.30 2.84 2.72
H 0.62 3.75 1.78
C -0.39 0.39 2.88
O -1.56 -2.40 -1.14

Structure: C=C(/C=C/NC(C)=O)[S@@](C)=O

32
C13H14N2O3
C 2.19 -1.30 -0.96
H -4.05 0.80 0.38
H -1.16 -3.32 0.19
H 3.17 -0.38 -2.47
C -2.40 0.48 1.75
H 1.55 -0.62 -2.77
C 1.51 0.89 -0.11
C -0.44 2.11 -0.79
H -0.06 0.10 -1.38
H -0.76 -3.09 1.90
H 2.86 1.92 1.18
O -1.48 -0.51 1.92
C -2.79 -1.07 0.20
C 0.31 0.94 -0.82
H 2.98 -1.96 -0.63
C 1.93 1.99 0.63
N 0.54 -2.21 0.55
O 2.33 -0.21 -0.02
O 0.13 -2.35 -1.68
C -1.74 -1.45 0.96
H -0.62 4.12 -0.05
H 1.08 -1.68 1.21
C -0.03 3.22 -0.06
H -1.37 2.14 -1.34
H -3.20 -1.62 -0.63
N 2.38 -0.98 -2.33
H -2.33 1.31 2.43
C -0.81 -2.61 0.92
H 1.51 4.00 1.22
C 0.84 -2.01 -0.76
C 1.17 3.15 0.65
C -3.24 0.19 0.72

Structure: N[C@@H](Oc1ccccc1)C(=O)NCc1ccco1